# Calculated bond dissociation enthalpies (isolated molecules, 298.15 K, some bonds left out, from a machine-learned potential, ±2 kJ/mol)

## CCC(Cl)C(=O)OC

bond: radicals formed, bond dissociation enthalpy (kJ/mol)
- C-H: [CH2]CC(Cl)C(=O)OC + [H] (hydrogen atom), 425
- C-H: [CH2]OC(=O)C(Cl)CC + [H] (hydrogen atom), 417
- C-H: C[CH]C(Cl)C(=O)OC + [H] (hydrogen atom), 416
- C-O: CCC(Cl)[C]=O + C[O] (methoxy radical), 415
- C-C: [CH3] (methyl radical) + [CH2]C(Cl)C(=O)OC, 377
- C-H: CC[C](Cl)C(=O)OC + [H] (hydrogen atom), 375
- C-O: CCC(Cl)C([O])=O + [CH3] (methyl radical), 369
- C-C: CC[CH]Cl + CO[C]=O, 368
- C-C: [CH2]C (ethyl radical) + COC(=O)[CH]Cl, 345
- C-Cl: CC[CH]C(=O)OC + [Cl] (chlorine atom), 317

## FC(F)C1CN1

- C-F: [F] (fluorine atom) + F[CH]C1CN1, 496
- C-H: FC(F)[C]1CN1 + [H] (hydrogen atom), 443
- C-H: FC(F)C1[CH]N1 + [H] (hydrogen atom), 439
- C-C: F[CH]F + [CH]1CN1, 423
- C-H: F[C](F)C1CN1 + [H] (hydrogen atom), 422
- N-H: FC(F)C1C[N]1 + [H] (hydrogen atom), 403

## CN(C)C1CCCC1O

- C-H: CN(C)C1CC[CH]C1O + [H] (hydrogen atom), 411
- C-H: CN(C)C1[CH]CCC1O + [H] (hydrogen atom), 408
- C-O: CN(C)C1[CH]CCC1 + [OH] (hydroxyl radical), 405
- C-H: CN(C)C1C[CH]CC1O + [H] (hydrogen atom), 404
- C-H: CN(C)C1CCC[C]1O + [H] (hydrogen atom), 393
- C-H: [CH2]N(C)C1CCCC1O + [H] (hydrogen atom), 392
- C-H: CN(C)[C]1CCCC1O + [H] (hydrogen atom), 380
- C-N: C[N]C + OC1[CH]CCC1, 334
- C-N: [CH3] (methyl radical) + C[N]C1CCCC1O, 326

## C#CC(C=C)OC(=O)CC1CO1

- C-H: [C]#CC(C=C)OC(=O)CC1CO1 + [H] (hydrogen atom), 560
- C-H: [CH]=CC(C#C)OC(=O)CC1CO1 + [H] (hydrogen atom), 469
- C-H: C#CC([C]=C)OC(=O)CC1CO1 + [H] (hydrogen atom), 463
- C-C: [C]#C + C=C[CH]OC(=O)CC1CO1, 441
- C-H: C#CC(C=C)OC(=O)CC1[CH]O1 + [H] (hydrogen atom), 435
- C-H: C#CC(C=C)OC(=O)C[C]1CO1 + [H] (hydrogen atom), 432
- C-O: C#CC([O])C=C + O=[C]CC1CO1, 422
- C-H: C#CC(C=C)OC(=O)[CH]C1CO1 + [H] (hydrogen atom), 388
- C-C: C#CC(C=C)OC([CH2])=O + [CH]1CO1, 386
- C-C: C#CC(C=C)O[C]=O + [CH2]C1CO1, 378
- C-C: C#C[CH]OC(=O)CC1CO1 + [CH]=C (vinyl radical), 369
- C-H: C#C[C](C=C)OC(=O)CC1CO1 + [H] (hydrogen atom), 330
- C-O: C#C[CH]C=C + [O]C(=O)CC1CO1, 274

## Fc1ccc(-c2ccccc2)cc1 ((4-fluorophenyl)benzene)

- C-F: [F] (fluorine atom) + [c]1ccc(-c2ccccc2)cc1, 530
- C-C: Fc1cc[c]cc1 + [c]1ccccc1 (phenyl radical), 496
- C-H: Fc1[c]cc(-c2ccccc2)cc1 + [H] (hydrogen atom), 482
- C-H: Fc1ccc(-c2cc[c]cc2)cc1 + [H] (hydrogen atom), 473
- C-H: Fc1c[c]c(-c2ccccc2)cc1 + [H] (hydrogen atom), 472
- C-H: Fc1ccc(-c2c[c]ccc2)cc1 + [H] (hydrogen atom), 471
- C-H: Fc1ccc(-c2[c]cccc2)cc1 + [H] (hydrogen atom), 471

## CC(C)CNS(=O)(=O)CC(C)(C)C

- C-H: [CH2]C(C)(C)CS(=O)(=O)NCC(C)C + [H] (hydrogen atom), 431
- C-H: [CH2]C(C)CNS(=O)(=O)CC(C)(C)C + [H] (hydrogen atom), 425
- N-H: CC(C)C[N]S(=O)(=O)CC(C)(C)C + [H] (hydrogen atom), 417
- C-H: CC(C)CNS(=O)(=O)[CH]C(C)(C)C + [H] (hydrogen atom), 417
- C-H: C[C](C)CNS(=O)(=O)CC(C)(C)C + [H] (hydrogen atom), 405
- C-H: CC(C)[CH]NS(=O)(=O)CC(C)(C)C + [H] (hydrogen atom), 397
- C-C: [CH3] (methyl radical) + C[CH]CNS(=O)(=O)CC(C)(C)C, 374
- C-N: [CH2]C(C)C + CC(C)(C)CS([NH])(=O)=O, 373
- C-C: [CH2]S(=O)(=O)NCC(C)C + C[C](C)C (tert-butyl radical), 368
- C-C: C[C](C)CS(=O)(=O)NCC(C)C + [CH3] (methyl radical), 353
- C-C: C[CH]C (isopropyl radical) + [CH2]NS(=O)(=O)CC(C)(C)C, 351
- N-S: CC(C)C[NH] + CC(C)(C)C[S](=O)=O, 308
- C-S: CC(C)CN[S](=O)=O + [CH2]C(C)(C)C, 306

## C=COCC(=C)P(C)C

- C-H: [CH]=COCC(=C)P(C)C + [H] (hydrogen atom), 472
- C-H: C=[C]OCC(=C)P(C)C + [H] (hydrogen atom), 460
- C-H: [CH]=C(COC=C)P(C)C + [H] (hydrogen atom), 460
- C-O: [CH]=C (vinyl radical) + C=C(C[O])P(C)C, 421
- C-H: [CH2]P(C)C(=C)COC=C + [H] (hydrogen atom), 405
- C-C: [CH2]OC=C + C=[C]P(C)C, 375
- C-H: C=CO[CH]C(=C)P(C)C + [H] (hydrogen atom), 347
- C-P: C=[C]COC=C + C[P]C, 345
- C-P: C=COCC(=C)[P]C + [CH3] (methyl radical), 295
- C-O: C=C[O] + [CH2]C(=C)P(C)C, 218

## O=C(Nc1ncnc2c1CCNCC2)Nc1onc(S)c1[N+](=O)[O-]

- C-N: [NH]C(=O)Nc1ncnc2c1CCNCC2 + O=[N+]([O-])c1[c]onc1S, 515
- C-H: O=C(Nc1n[c]nc2c1CCNCC2)Nc1onc(S)c1[N+](=O)[O-] + [H] (hydrogen atom), 462
- N-H: O=C([N]c1ncnc2c1CCNCC2)Nc1onc(S)c1[N+](=O)[O-] + [H] (hydrogen atom), 443
- N-H: O=C([N]c1onc(S)c1[N+](=O)[O-])Nc1ncnc2c1CCNCC2 + [H] (hydrogen atom), 423
- N-H: O=C(Nc1ncnc2c1CC[N]CC2)Nc1onc(S)c1[N+](=O)[O-] + [H] (hydrogen atom), 402
- C-S: O=C(Nc1ncnc2c1CCNCC2)Nc1on[c]c1[N+](=O)[O-] + [SH] (sulfanyl radical), 391
- C-H: O=C(Nc1ncnc2c1C[CH]NCC2)Nc1onc(S)c1[N+](=O)[O-] + [H] (hydrogen atom), 384
- C-H: O=C(Nc1ncnc2c1CCN[CH]C2)Nc1onc(S)c1[N+](=O)[O-] + [H] (hydrogen atom), 383
- C-N: O=[C]Nc1onc(S)c1[N+](=O)[O-] + [NH]c1ncnc2c1CCNCC2, 383
- C-H: O=C(Nc1ncnc2c1CCNC[CH]2)Nc1onc(S)c1[N+](=O)[O-] + [H] (hydrogen atom), 382
- C-H: O=C(Nc1ncnc2c1[CH]CNCC2)Nc1onc(S)c1[N+](=O)[O-] + [H] (hydrogen atom), 381
- S-H: O=C(Nc1ncnc2c1CCNCC2)Nc1onc([S])c1[N+](=O)[O-] + [H] (hydrogen atom), 369
- C-N: O=[C]Nc1ncnc2c1CCNCC2 + [NH]c1onc(S)c1[N+](=O)[O-], 359